# Bond strengths of CNc1cccc([N+](=O)[O-])c1 (computed, isolated molecules, 298.15 K, machine-learned potential, ±2 kJ/mol)

bond,radicals formed,bond dissociation enthalpy (kJ/mol)
C-N,CNc1c[c]ccc1 + O=[N+][O-],310.9
C-N,[CH3] + [NH]c1cccc([N+](=O)[O-])c1,312.4
N-H,C[N]c1cccc([N+](=O)[O-])c1 + [H],377.8
C-H,[CH2]Nc1cccc([N+](=O)[O-])c1 + [H],385.3
C-N,C[NH] + O=[N+]([O-])c1c[c]ccc1,428.3
C-H,CNc1c[c]cc([N+](=O)[O-])c1 + [H],473.5
C-H,CNc1[c]ccc([N+](=O)[O-])c1 + [H],474.9
C-H,CNc1[c]c([N+](=O)[O-])ccc1 + [H],483.6
C-H,CNc1cc[c]c([N+](=O)[O-])c1 + [H],487.5